Computed enthalpies of homolysis (isolated molecules, 298.15 K, machine-learned potential, ±2 kJ/mol)

CS(=O)(=O)C=COCS(C)(=O)=O

| bond | radicals formed | enthalpy of homolysis (kJ/mol) |
| --- | --- | --- |
| C-H | CS(=O)(=O)[C]=COCS(C)(=O)=O + [H] (hydrogen atom) | 472 |
| C-H | CS(=O)(=O)C=[C]OCS(C)(=O)=O + [H] (hydrogen atom) | 450 |
| C-H | [CH2]S(=O)(=O)COC=CS(C)(=O)=O + [H] (hydrogen atom) | 440 |
| C-H | [CH2]S(=O)(=O)C=COCS(C)(=O)=O + [H] (hydrogen atom) | 436 |
| C-O | [CH]=CS(C)(=O)=O + CS(=O)(=O)C[O] | 428 |
| C-H | CS(=O)(=O)[CH]OC=CS(C)(=O)=O + [H] (hydrogen atom) | 415 |
| C-S | C[S](=O)=O + [CH]=COCS(C)(=O)=O | 351 |
| C-S | [CH3] (methyl radical) + CS(=O)(=O)COC=C[S](=O)=O | 306 |
| C-S | CS(=O)(=O)C=COC[S](=O)=O + [CH3] (methyl radical) | 304 |
| C-O | CS(=O)(=O)C=C[O] + [CH2]S(C)(=O)=O | 290 |
| C-S | [CH2]OC=CS(C)(=O)=O + C[S](=O)=O | 278 |

CC(=O)NC1CC(S(C)(=O)=O)CO1

| bond | radicals formed | enthalpy of homolysis (kJ/mol) |
| --- | --- | --- |
| N-H | CC(=O)[N]C1CC(S(C)(=O)=O)CO1 + [H] (hydrogen atom) | 462 |
| C-H | [CH2]S(=O)(=O)C1COC(NC(C)=O)C1 + [H] (hydrogen atom) | 440 |
| C-H | CC(=O)NC1C[C](S(C)(=O)=O)CO1 + [H] (hydrogen atom) | 419 |
| C-H | CC(=O)NC1[CH]C(S(C)(=O)=O)CO1 + [H] (hydrogen atom) | 417 |
| C-N | C[C]=O (acetyl radical) + CS(=O)(=O)C1COC([NH])C1 | 412 |
| C-H | [CH2]C(=O)NC1CC(S(C)(=O)=O)CO1 + [H] (hydrogen atom) | 412 |
| C-H | CC(=O)NC1CC(S(C)(=O)=O)[CH]O1 + [H] (hydrogen atom) | 405 |
| C-N | CC([NH])=O + CS(=O)(=O)C1C[CH]OC1 | 405 |
| C-H | CC(=O)N[C]1CC(S(C)(=O)=O)CO1 + [H] (hydrogen atom) | 402 |
| C-C | [CH3] (methyl radical) + CS(=O)(=O)C1COC(N[C]=O)C1 | 372 |
| C-S | CC(=O)NC1CC([S](=O)=O)CO1 + [CH3] (methyl radical) | 307 |
| C-S | CC(=O)NC1C[CH]CO1 + C[S](=O)=O | 304 |

CC(C)(C)COCc1ccc(C#N)cc1

| bond | radicals formed | enthalpy of homolysis (kJ/mol) |
| --- | --- | --- |
| C-C | CC(C)(C)COCc1cc[c]cc1 + [C]#N | 561 |
| C-H | CC(C)(C)COCc1c[c]c(C#N)cc1 + [H] (hydrogen atom) | 478 |
| C-H | CC(C)(C)COCc1[c]cc(C#N)cc1 + [H] (hydrogen atom) | 474 |
| C-H | [CH2]C(C)(C)COCc1ccc(C#N)cc1 + [H] (hydrogen atom) | 429 |
| C-C | [CH2]OCC(C)(C)C + N#Cc1cc[c]cc1 | 419 |
| C-H | CC(C)(C)[CH]OCc1ccc(C#N)cc1 + [H] (hydrogen atom) | 403 |
| C-C | [CH3] (methyl radical) + C[C](C)COCc1ccc(C#N)cc1 | 371 |
| C-O | [CH2]C(C)(C)C + N#Cc1ccc(C[O])cc1 | 368 |
| C-C | C[C](C)C (tert-butyl radical) + [CH2]OCc1ccc(C#N)cc1 | 359 |
| C-H | CC(C)(C)CO[CH]c1ccc(C#N)cc1 + [H] (hydrogen atom) | 340 |
| C-O | CC(C)(C)C[O] + [CH2]c1ccc(C#N)cc1 | 302 |

OC1COCOC1

| bond | radicals formed | enthalpy of homolysis (kJ/mol) |
| --- | --- | --- |
| O-H | [O]C1COCOC1 + [H] (hydrogen atom) | 450 |
| C-H | O[C]1COCOC1 + [H] (hydrogen atom) | 413 |
| C-O | [OH] (hydroxyl radical) + [CH]1COCOC1 | 413 |
| C-H | OC1[CH]OCOC1 + [H] (hydrogen atom) | 407 |
| C-H | OC1CO[CH]OC1 + [H] (hydrogen atom) | 404 |

C=CCC=CC=CB(O)O

| bond | radicals formed | enthalpy of homolysis (kJ/mol) |
| --- | --- | --- |
| B-O | C=CCC=CC=C[B]O + [OH] (hydroxyl radical) | 626 |
| C-B | [CH]=CC=CCC=C + O[B]O | 491 |
| O-H | C=CCC=CC=CB([O])O + [H] (hydrogen atom) | 490 |
| C-C | [CH]=CCC=C + [CH]=CB(O)O | 482 |
| C-H | [CH]=CCC=CC=CB(O)O + [H] (hydrogen atom) | 465 |
| C-H | C=CC[C]=CC=CB(O)O + [H] (hydrogen atom) | 457 |
| C-H | C=[C]CC=CC=CB(O)O + [H] (hydrogen atom) | 453 |
| C-H | C=CCC=CC=[C]B(O)O + [H] (hydrogen atom) | 444 |
| C-H | C=CCC=[C]C=CB(O)O + [H] (hydrogen atom) | 420 |
| C-H | C=CCC=C[C]=CB(O)O + [H] (hydrogen atom) | 416 |
| C-C | [CH2]C=C (allyl radical) + [CH]=CC=CB(O)O | 366 |
| C-C | [CH]=C (vinyl radical) + [CH2]C=CC=CB(O)O | 333 |
| C-H | C=C[CH]C=CC=CB(O)O + [H] (hydrogen atom) | 306 |

FC(F)(F)c1ccncc1Cl

| bond | radicals formed | enthalpy of homolysis (kJ/mol) |
| --- | --- | --- |
| C-F | [F] (fluorine atom) + F[C](F)c1ccncc1Cl | 495 |
| C-H | FC(F)(F)c1[c]cncc1Cl + [H] (hydrogen atom) | 479 |
| C-H | FC(F)(F)c1ccn[c]c1Cl + [H] (hydrogen atom) | 457 |
| C-H | FC(F)(F)c1c[c]ncc1Cl + [H] (hydrogen atom) | 456 |
| C-C | F[C](F)F + Clc1[c]ccnc1 | 449 |
| C-Cl | FC(F)(F)c1[c]cncc1 + [Cl] (chlorine atom) | 398 |